# Proton affinities (calculated, gas phase, 298.15 K, from a machine-learned potential, ±2 kJ/mol)

## C=CC(N)C(=O)NCC#N

ion formed,atom,proton affinity (kJ/mol)
C=CC([NH3+])C(=O)NCC#N,N,905
C=CC(N)C(=[OH+])NCC#N,O,887

## C=CC(N)C(=O)NCC(=O)OC

ion formed,atom,proton affinity (kJ/mol)
C=CC([NH3+])C(=O)NCC(=O)OC,N,944
C=CC(N)C(=[OH+])NCC(=O)OC,O,931

## C=CC(N)C(=O)NCC(C)(C)C

ion formed,atom,proton affinity (kJ/mol)
C=CC([NH3+])C(=O)NCC(C)(C)C,N,943
C=CC(N)C(=[OH+])NCC(C)(C)C,O,943

## C=CC(N)C(=O)NCC(C)C

ion formed,atom,proton affinity (kJ/mol)
C=CC([NH3+])C(=O)NCC(C)C,N,942
C=CC(N)C(=[OH+])NCC(C)C,O,941

## C=CC(N)C(=O)NCC(N)=O

ion formed,atom,proton affinity (kJ/mol)
C=CC([NH3+])C(=O)NCC(N)=O,N,944
C=CC(N)C(=[OH+])NCC(N)=O,O,938

## C=CC(N)C(=O)NCC=O

ion formed,atom,proton affinity (kJ/mol)
C=CC([NH3+])C(=O)NCC=O,N,934
C=CC(N)C(=[OH+])NCC=O,O,926

## C=CC(N)C(=O)NCCC(C)=O

ion formed,atom,proton affinity (kJ/mol)
C=CC([NH3+])C(=O)NCCC(C)=O,N,959
C=CC(N)C(=[OH+])NCCC(C)=O,O,956

## C=CC(N)C(=O)NCCc1ccccc1

ion formed,atom,proton affinity (kJ/mol)
C=CC([NH3+])C(=O)NCCc1ccccc1,N,948
C=CC(N)C(=[OH+])NCCc1ccccc1,O,946

## C=CC(N)C(=O)NCCl

ion formed,atom,proton affinity (kJ/mol)
C=CC([NH3+])C(=O)NCCl,N,916
C=CC(N)C(=[OH+])NCCl,O,900

## C=CC(N)C(=O)NCN

ion formed,atom,proton affinity (kJ/mol)
C=CC(N)C(=[OH+])NCN,O,940
C=CC([NH3+])C(=O)NCN,N,936
C=CC(N)C(=O)NC[NH3+],N,936

## C=CC(N)C(=O)NCN(C)C

ion formed,atom,proton affinity (kJ/mol)
C=CC(N)C(=O)NC[NH+](C)C,N,986
C=CC([NH3+])C(=O)NCN(C)C,N,942
C=CC(N)C(=[OH+])NCN(C)C,O,937

## C=CC(N)C(=O)NCOC

ion formed,atom,proton affinity (kJ/mol)
C=CC([NH3+])C(=O)NCOC,N,930
C=CC(N)C(=[OH+])NCOC,O,919